Isomers (computed, isolated molecules, 298.15 K)

C16H27N7O (±1.4 kJ/mol):

| isomer | enthalpy above the lowest of these (kJ/mol) |
| --- | --- |
| C[C@H](CN1CCC1)c1nnnn1C(=O)N[C@H]1C[C@H](N(C)C)[C@@H]2C[C@@H]21 | 12.2 |
| C[C@H](CN1CCC1)c1nnnn1C(=O)N[C@H]1C[C@@H](N(C)C)[C@H]2C[C@H]21 | 0.0 |

C10H14O (±0.9 kJ/mol):

| isomer | enthalpy above the lowest of these (kJ/mol) |
| --- | --- |
| C=C(C)[C@@H]1C=C[C@@H](OC)C=C1 | 0.5 |
| C=C(C)[C@@H]1C=C[C@H](OC)C=C1 | 0.0 |

C19H26N2O (±1.3 kJ/mol):

| isomer | enthalpy above the lowest of these (kJ/mol) |
| --- | --- |
| C(=C/[C@]12CCN[C@@H]1CCCO2)/c1ccc2c(c1)NCCCC2 | 29.6 |
| C(=C\[C@]12CCN[C@@H]1CCCO2)/c1ccc2c(c1)NCCCC2 | 27.8 |
| C(=C/[C@]12CCN[C@H]1CCCO2)/c1ccc2c(c1)NCCCC2 | 9.9 |
| C(=C\[C@]12CCN[C@H]1CCCO2)/c1ccc2c(c1)NCCCC2 | 0.0 |

C9H18N2O (±0.9 kJ/mol):

| isomer | enthalpy above the lowest of these (kJ/mol) |
| --- | --- |
| C[C@H]1O[C@H](N)[C@]2(C)CCNC[C@@H]12 | 29.1 |
| C[C@H]1O[C@@H](N)[C@@]2(C)CCNC[C@H]12 | 17.4 |
| C[C@H]1O[C@H](N)[C@@]2(C)CCNC[C@H]12 | 14.0 |
| C[C@H]1O[C@@H](N)[C@]2(C)CCNC[C@H]12 | 0.0 |

C8H8O3S (±0.9 kJ/mol):

| isomer | enthalpy above the lowest of these (kJ/mol) |
| --- | --- |
| O=C(/C=C/[C@H](O)S)c1ccco1 | 2.0 |
| O=C(/C=C\[C@H](O)S)c1ccco1 | 0.0 |

C11H19NO (±2 kJ/mol):

| isomer | enthalpy above the lowest of these (kJ/mol) |
| --- | --- |
| C1C[C@H]2CCOC[C@@]23CNC[C@H]3C1 | 27.7 |
| CC(=O)N[C@H]1C[C@@H]2CCCCC[C@@H]21 | 0.0 |